**Isomers of C5H10FN (calculated, isolated molecules, 298.15 K, machine-learned potential, ±0.7 kJ/mol)**

{"isomer": "CC/C(CF)=N/C", "delta_h_relative_to_the_lowest_isomer_listed_kj_per_mol": 0}
{"isomer": "CC/C(CF)=N\\C", "delta_h_relative_to_the_lowest_isomer_listed_kj_per_mol": 0}